Reaction enthalpies from bond strengths (computed, isolated molecules, 298.15 K, bond dissociation enthalpies in kJ/mol, ±2 kJ/mol):

CC(=O)OOC(=O)CC(F)(F)F + C (methane) → CC(F)(F)F + CC(=O)OOC(C)=O
Broken: C-C in CC(=O)OOC(=O)CC(F)(F)F 388.5, C-H in C (methane) 438.0
Formed: C-C in CC(F)(F)F 430.4, C-H in CC(=O)OOC(C)=O 415.3
ΔH = 826.5 - 845.7 = -19.2 kJ/mol

CC(=O)c1cccc(C(=O)CN(C)C)c1 + [H][H] (hydrogen) → CC(=O)c1cccc(C=O)c1 + CN(C)C (trimethylamine)
Broken: C-C in CC(=O)c1cccc(C(=O)CN(C)C)c1 315.6, H-H in [H][H] (hydrogen) 435.4
Formed: C-H in CC(=O)c1cccc(C=O)c1 381.5, C-H in CN(C)C (trimethylamine) 386.8
ΔH = 751.0 - 768.3 = -17.3 kJ/mol

O=S(=O)(CS)NCF + N (ammonia) → NCS(=O)(=O)NCF + S (hydrogen sulfide)
Broken: C-S in O=S(=O)(CS)NCF 318.2, N-H in N (ammonia) 448.6
Formed: C-N in NCS(=O)(=O)NCF 377.8, S-H in S (hydrogen sulfide) 380.5
ΔH = 766.8 - 758.3 = 8.5 kJ/mol